**Effects of one substituent, calculated (gas phase, 298.15 K, ±0.6 kcal/mol)**

**Bond dissociation enthalpy**

substituent     molecule                        product                                   bond dissociation enthalpy (kcal/mol)
phenoxy         COC(COc1ccccc1)OC               [CH2]OC(COc1ccccc1)OC + [H]               97.3
carboxymethyl   COC(CCC(=O)O)OC                 [CH2]OC(CCC(=O)O)OC + [H]                 95.9
2-furyl         COC(Cc1ccco1)OC                 [CH2]OC(Cc1ccco1)OC + [H]                 96.3
4-chlorophenyl  COC(Cc1ccc(Cl)cc1)OC            [CH2]OC(Cc1ccc(Cl)cc1)OC + [H]            96.7
ethyl           CCCC(OC)OC                      [CH2]OC(CCC)OC + [H]                      96.8
tert-butyl      COC(CC(C)(C)C)OC                [CH2]OC(CC(C)(C)C)OC + [H]                96.1
4-nitrophenyl   COC(Cc1ccc([N+](=O)[O-])cc1)OC  [CH2]OC(Cc1ccc([N+](=O)[O-])cc1)OC + [H]  97.5
amino           COC(CN)OC                       [CH2]OC(CN)OC + [H]                       96.0
mercapto        COC(CS)OC                       [CH2]OC(CS)OC + [H]                       96.4
dihydroxyboryl  COC(CB(O)O)OC                   [CH2]OC(CB(O)O)OC + [H]                   96.5
chloromethyl    COC(CCCl)OC                     [CH2]OC(CCCl)OC + [H]                     96.0
4-aminophenyl   COC(Cc1ccc(N)cc1)OC             [CH2]OC(Cc1ccc(N)cc1)OC + [H]             96.2

substituent      molecule            product                     bond dissociation enthalpy (kcal/mol)
4-methoxyphenyl  COc1ccc(CCOC=O)cc1  COc1ccc(CCO[C]=O)cc1 + [H]  99.0
methylthio       CSCCOC=O            CSCCO[C]=O + [H]            99.3
chloro           O=COCCCl            O=[C]OCCCl + [H]            99.5
cyano            N#CCCOC=O           N#CCCO[C]=O + [H]           100.1
isopropenyl      C=C(C)CCOC=O        C=C(C)CCO[C]=O + [H]        99.1
aminomethyl      NCCCOC=O            NCCCO[C]=O + [H]            98.5
phenoxy          O=COCCOc1ccccc1     O=[C]OCCOc1ccccc1 + [H]     99.5
amino            NCCOC=O             NCCO[C]=O + [H]             98.9
carboxymethyl    O=COCCCC(=O)O       O=[C]OCCCC(=O)O + [H]       98.7
cyclopropyl      O=COCCC1CC1         O=[C]OCCC1CC1 + [H]         98.7
fluoro           O=COCCF             O=[C]OCCF + [H]             99.7
phenyl           O=COCCc1ccccc1      O=[C]OCCc1ccccc1 + [H]      99.1

**Oxidation of the sulfur atom with hydrogen peroxide with OO**

substituent        molecule               product                        reaction enthalpy (kcal/mol)
ethyl              CCCSC(C)=O             CCCS(=O)C(C)=O + O             -41.4
methylsulfonyl     CC(=O)SCS(C)(=O)=O     CC(=O)S(=O)CS(C)(=O)=O + O     -41.4
ethynyl            C#CCSC(C)=O            C#CCS(=O)C(C)=O + O            -42.2
isopropyl          CC(=O)SCC(C)C          CC(=O)S(=O)CC(C)C + O          -40.9
4-cyanophenyl      CC(=O)SCc1ccc(C#N)cc1  CC(=O)S(=O)Cc1ccc(C#N)cc1 + O  -42.9
acetamido          CC(=O)NCSC(C)=O        CC(=O)NCS(=O)C(C)=O + O        -41.8
dimethylphosphino  CC(=O)SCP(C)C          CC(=O)S(=O)CP(C)C + O          -41.9
mercapto           CC(=O)SCS              CC(=O)S(=O)CS + O              -43.1
silyl              CC(=O)SC[SiH3]         CC(=O)S(=O)C[SiH3] + O         -42.4
2-thienyl          CC(=O)SCc1cccs1        CC(=O)S(=O)Cc1cccs1 + O        -43.1
fluoro             CC(=O)SCF              CC(=O)S(=O)CF + O              -38.6
carbamoyl          CC(=O)SCC(N)=O         CC(=O)S(=O)CC(N)=O + O         -41.2